Relaxed molecules, calculated positions (Å). Atoms in the order of the SMILES, hydrogens last

## C=C[C@@H](OC)S/C=C/c1ccc([N+](=O)[O-])cc1

Double bonds: C1=C2, C7=C8, N13=O14
Aromatic bonds: C9:C10, C9:C17, C10:C11, C11:C12, C12:C16, C16:C17

30
C=C[C@@H](OC)S/C=C/c1ccc([N+](=O)[O-])cc1
C -1.531 -2.203 2.707
C -0.449 -1.679 3.279
C 0.948 -1.946 2.825
O 0.941 -2.881 1.797
C 2.227 -3.383 1.476
S 1.778 -0.364 2.362
C 0.759 0.095 1.028
C 1.065 1.090 0.183
C 0.224 1.533 -0.928
C 0.745 2.462 -1.836
C 0.002 2.907 -2.920
C -1.280 2.415 -3.088
N -2.076 2.875 -4.227
O -3.205 2.421 -4.354
O -1.565 3.686 -4.986
C -1.838 1.499 -2.204
C -1.084 1.068 -1.127
H -2.518 -1.963 3.079
H -1.448 -2.882 1.872
H -0.534 -0.999 4.116
H 1.561 -2.288 3.668
H 2.081 -4.136 0.708
H 2.691 -3.840 2.353
H 2.873 -2.589 1.098
H -0.153 -0.482 0.933
H 2.006 1.615 0.304
H 1.750 2.835 -1.693
H 0.399 3.619 -3.626
H -2.844 1.148 -2.368
H -1.523 0.368 -0.432

## COCCOCOCNC(C)=O

Double bond: C10=O12

27
COCCOCOCNC(C)=O
C -1.288 -1.337 2.362
O -0.434 -0.677 1.453
C 0.904 -0.659 1.907
C 1.759 -0.011 0.854
O 1.809 -0.883 -0.264
C 2.389 -0.292 -1.396
O 1.603 0.711 -1.962
C 0.343 0.237 -2.422
N -0.685 0.313 -1.433
C -1.571 1.357 -1.411
C -2.513 1.345 -0.232
O -1.617 2.205 -2.281
H -1.290 -0.831 3.333
H -0.981 -2.375 2.505
H -2.289 -1.311 1.943
H 1.252 -1.681 2.092
H 0.977 -0.091 2.841
H 2.767 0.153 1.246
H 1.331 0.952 0.568
H 3.341 0.182 -1.147
H 2.539 -1.115 -2.097
H 0.048 0.878 -3.245
H 0.456 -0.797 -2.758
H -0.619 -0.274 -0.615
H -3.145 0.458 -0.270
H -1.954 1.312 0.702
H -3.133 2.233 -0.271

## C#CC/C=C/[C@@H](C=O)C(C)C

Double bonds: C4=C5, C7=O8
Triple bond: C1#C2

25
C#CC/C=C/[C@@H](C=O)C(C)C
C 2.411 -3.264 1.086
C 1.377 -2.876 1.568
C 0.125 -2.394 2.143
C -0.338 -1.069 1.602
C 0.287 -0.352 0.670
C -0.192 0.983 0.167
C 0.752 2.002 0.779
O 1.616 2.590 0.177
C -0.260 1.070 -1.359
C -1.090 -0.074 -1.930
C -0.838 2.411 -1.797
H 3.323 -3.613 0.669
H -0.654 -3.142 1.977
H 0.239 -2.318 3.227
H -1.271 -0.701 2.019
H 1.220 -0.717 0.251
H -1.185 1.173 0.593
H 0.632 2.140 1.870
H 0.762 0.993 -1.737
H -2.111 -0.035 -1.541
H -0.675 -1.047 -1.676
H -1.145 0.002 -3.015
H -0.890 2.466 -2.885
H -1.854 2.528 -1.413
H -0.236 3.244 -1.444